Heats of reaction (computed, gas phase, 298.15 K, ±0.8 kcal/mol)

reaction: type, ΔH (kcal/mol)
- C#CC(C)CCC=O + chlorine (ClCl) ⇌ C#CC(C)CC(Cl)C=O + hydrogen chloride (Cl): chlorination of a saturated carbon, -28.1
- C#CC(C)CCC=O + methylamine (CN) ⇌ C#CC(C)CCC=NC + water (O): imine formation with methylamine, -3.7
- C#CC(C)CCC=O + hydrogen ([H][H]) ⇌ C=CC(C)CCC=O: hydrogenation of the C#C bond to C=C, -39.8
- C#CC(C)CCC=O + hydrogen ([H][H]) ⇌ C#CC(C)CCCO: hydrogenation of the C=O bond, -15.8
- O=C(O)C1CCCC(Cl)O1 + methane (C) ⇌ CC1CCCC(Cl)O1 + formic acid (O=CO): exchange of groups with methane, 4.5
- O=C(O)C1CCCC(Cl)O1 + chlorine (ClCl) ⇌ O=C(O)C1(Cl)CCCC(Cl)O1 + hydrogen chloride (Cl): chlorination of a saturated carbon, -27.7
- O=C(O)C1CCCC(Cl)O1 ⇌ ClC1CCCCO1 + carbon dioxide (O=C=O): loss of carbon dioxide, -7.3
- O=C(O)C1CCCC(Cl)O1 ⇌ O=C(O)C1CCC=CO1 + hydrogen chloride (Cl): loss of hydrogen chloride, 14.8
- Cc1ccc(C(C=O)C=CC(N)=O)cc1 + nitric acid (O[N+](=O)[O-]) ⇌ Cc1ccc(C(C=O)C=CC(N)=O)cc1[N+](=O)[O-] + water (O): nitration of the aromatic ring with nitric acid, -28.3
- Cc1ccc(C(C=O)C=CC(N)=O)cc1 + chlorine (ClCl) ⇌ Cc1ccc(C(C=O)C=CC(N)=O)cc1Cl + hydrogen chloride (Cl): chlorination of the aromatic ring, -30.3
- Cc1ccc(C(C=O)C=CC(N)=O)cc1 + hydrogen bromide (Br) ⇌ Cc1ccc(C(C=O)C(Br)CC(N)=O)cc1: addition of hydrogen bromide to the C=C bond, -16.1
- Cc1ccc(C(C=O)C=CC(N)=O)cc1 + methanol (CO) ⇌ COC(O)C(C=CC(N)=O)c1ccc(C)cc1: addition of methanol to the carbonyl group, -14.1
- CC(C)(C)c1c[nH]c(S(C)(=O)=O)n1 + nitric acid (O[N+](=O)[O-]) ⇌ CC(C)(C)c1nc(S(C)(=O)=O)[nH]c1[N+](=O)[O-] + water (O): nitration of the aromatic ring with nitric acid, -23.4
- CC(C)(C)c1c[nH]c(S(C)(=O)=O)n1 + chlorine (ClCl) ⇌ CC(C)(C)c1c[nH]c(S(=O)(=O)CCl)n1 + hydrogen chloride (Cl): chlorination of a saturated carbon, -23.2
- CC(C)(C)c1c[nH]c(S(C)(=O)=O)n1 + chlorine (ClCl) ⇌ CC(C)(C)c1nc(S(C)(=O)=O)[nH]c1Cl + hydrogen chloride (Cl): chlorination of the aromatic ring, -24.0
- CC(C)(C)c1c[nH]c(S(C)(=O)=O)n1 + methane (C) ⇌ ethane (CC) + CC(C)c1c[nH]c(S(C)(=O)=O)n1: exchange of groups with methane, 5.4
- COC(=O)C1CC(=O)N(SC)C1 + water (O) ⇌ methanol (CO) + CSN1CC(C(=O)O)CC1=O: hydrolysis of the C(=O)-O bond, 5.3
- COC(=O)C1CC(=O)N(SC)C1 + chlorine (ClCl) ⇌ COC(=O)C1(Cl)CC(=O)N(SC)C1 + hydrogen chloride (Cl): chlorination of a saturated carbon, -26.6
- COC(=O)C1CC(=O)N(SC)C1 + methane (C) ⇌ methyl formate (COC=O) + CSN1CC(C)CC1=O: exchange of groups with methane, 7.8
- COC(=O)C1CC(=O)N(SC)C1 + chlorine (ClCl) ⇌ CSN1CC(C(=O)OCCl)CC1=O + hydrogen chloride (Cl): chlorination of a saturated carbon, -28.1
- NCCC(=O)NCc1ccccc1 + chlorine (ClCl) ⇌ NCC(Cl)C(=O)NCc1ccccc1 + hydrogen chloride (Cl): chlorination of a saturated carbon, -28.2
- NCCC(=O)NCc1ccccc1 + methane (C) ⇌ CC(=O)NCc1ccccc1 + ethylamine (CCN): exchange of groups with methane, 5.2
- NCCC(=O)NCc1ccccc1 + chlorine (ClCl) ⇌ NC(Cl)CC(=O)NCc1ccccc1 + hydrogen chloride (Cl): chlorination of a saturated carbon, -34.1
- NCCC(=O)NCc1ccccc1 + water (O) ⇌ NCCC(=O)O + aminomethylbenzene (NCc1ccccc1): hydrolysis of the C(=O)-N bond, 7.4
- Nc1cccc(NC(=O)CF)c1 + nitric acid (O[N+](=O)[O-]) ⇌ Nc1cc(NC(=O)CF)cc([N+](=O)[O-])c1 + water (O): nitration of the aromatic ring with nitric acid, -30.7
- Nc1cccc(NC(=O)CF)c1 + nitric acid (O[N+](=O)[O-]) ⇌ Nc1ccc([N+](=O)[O-])c(NC(=O)CF)c1 + water (O): nitration of the aromatic ring with nitric acid, -31.7
- Nc1cccc(NC(=O)CF)c1 + methane (C) ⇌ CCF + Nc1cccc(NC=O)c1: exchange of groups with methane, 6.9
- Nc1cccc(NC(=O)CF)c1 + chlorine (ClCl) ⇌ Nc1cccc(NC(=O)CF)c1Cl + hydrogen chloride (Cl): chlorination of the aromatic ring, -29.8
- COCC(=O)Nc1cccc(C(C)(C)C)c1 + water (O) ⇌ CC(C)(C)c1cccc(N)c1 + COCC(=O)O: hydrolysis of the C(=O)-N bond, 6.4
- COCC(=O)Nc1cccc(C(C)(C)C)c1 + chlorine (ClCl) ⇌ COC(Cl)C(=O)Nc1cccc(C(C)(C)C)c1 + hydrogen chloride (Cl): chlorination of a saturated carbon, -29.8
- COCC(=O)Nc1cccc(C(C)(C)C)c1 + chlorine (ClCl) ⇌ COCC(=O)Nc1cccc(C(C)(C)CCl)c1 + hydrogen chloride (Cl): chlorination of a saturated carbon, -29.0
- COCC(=O)Nc1cccc(C(C)(C)C)c1 + nitric acid (O[N+](=O)[O-]) ⇌ COCC(=O)Nc1cccc(C(C)(C)C)c1[N+](=O)[O-] + water (O): nitration of the aromatic ring with nitric acid, -22.6
- CC(C)CC(C)CN(C)C + methane (C) ⇌ propane (CCC) + CCC(C)CN(C)C: exchange of groups with methane, 4.3
- CC(C)CC(C)CN(C)C + chlorine (ClCl) ⇌ CC(CN(C)C)CC(C)(C)Cl + hydrogen chloride (Cl): chlorination of a saturated carbon, -33.0
- CC(C)CC(C)CN(C)C + chlorine (ClCl) ⇌ CC(CCl)CC(C)CN(C)C + hydrogen chloride (Cl): chlorination of a saturated carbon, -29.0
- COC(=O)c1occc1Cl + nitric acid (O[N+](=O)[O-]) ⇌ COC(=O)c1oc([N+](=O)[O-])cc1Cl + water (O): nitration of the aromatic ring with nitric acid, -22.6
- COC(=O)c1occc1Cl + nitric acid (O[N+](=O)[O-]) ⇌ COC(=O)c1occ([N+](=O)[O-])c1Cl + water (O): nitration of the aromatic ring with nitric acid, -21.7
- COC(=O)c1occc1Cl + water (O) ⇌ methanol (CO) + O=C(O)c1occc1Cl: hydrolysis of the C(=O)-O bond, 5.1
- CC(=O)OCC(=O)N(C)CN(C)C + chlorine (ClCl) ⇌ CC(=O)OCC(=O)N(C)CN(C)CCl + hydrogen chloride (Cl): chlorination of a saturated carbon, -32.1
- CC(=O)OCC(=O)N(C)CN(C)C + water (O) ⇌ CC(=O)OCC(=O)O + CNCN(C)C: hydrolysis of the C(=O)-N bond, 7.2
- CC(=O)OCC(=O)N(C)CN(C)C + methane (C) ⇌ CC(=O)N(C)CN(C)C + methyl acetate (COC(C)=O): exchange of groups with methane, 3.2
- CC(=O)OCC(=O)N(C)CN(C)C + methane (C) ⇌ ethyl acetate (CCOC(C)=O) + CN(C)CN(C)C=O: exchange of groups with methane, 3.6